Distorted molecules: calculated positions (Å), relaxed positions (Å), forces (kcal/mol/Å, ±0.2) and work on the way back, half of force times distance (kcal/mol); atoms in the order of the SMILES, hydrogens last

C=C[C@@H](OC/C=C\C#N)Oc1ccccc1:

atom	x (Å)	y (Å)	z (Å)	x0 (Å)	y0 (Å)	z0 (Å)	Fx (kcal/mol/Å)	Fy (kcal/mol/Å)	Fz (kcal/mol/Å)	work (kcal/mol)
C1	-0.250	0.815	-3.295	-0.236	0.864	-3.339	22.6	6.4	-36.4	1.1
C2	-1.396	0.582	-2.637	-1.322	0.648	-2.604	156.8	33.1	81.1	8.2
C3	-1.287	0.584	-1.106	-1.338	0.518	-1.110	-73.6	-42.6	-19.3	3.3
O4	-1.856	-0.738	-0.665	-1.865	-0.732	-0.712	12.2	40.6	-9.1	0.3
C5	-0.995	-1.794	-1.053	-1.049	-1.848	-1.069	-58.6	-46.4	51.9	2.4
C6	-0.136	-2.212	0.137	-0.174	-2.249	0.078	-9.6	-0.2	-50.5	1.7
C7	1.186	-2.252	0.030	1.163	-2.245	0.057	19.6	-15.9	50.0	0.4
C8	1.944	-1.889	-1.101	1.910	-1.812	-1.085	-73.8	-35.4	101.6	0.7
N9	2.502	-1.497	-1.979	2.529	-1.450	-1.995	76.6	47.0	-116.4	3.1
O10	-0.027	0.734	-0.650	-0.038	0.725	-0.634	18.3	1.2	-24.7	-0.3
C11	0.128	0.930	0.670	0.143	0.943	0.706	81.9	22.0	-5.7	0.7
C12	-0.843	0.927	1.556	-0.865	0.860	1.662	-88.3	-25.3	94.4	6.8
C13	-0.560	1.108	2.989	-0.550	1.104	2.997	4.9	4.3	-36.5	-0.1
C14	0.700	1.412	3.405	0.748	1.413	3.381	65.3	6.5	-38.5	2.0
C15	1.798	1.523	2.388	1.748	1.479	2.414	-97.2	-32.9	-4.7	3.1
C16	1.506	1.224	1.058	1.451	1.246	1.081	-64.2	6.3	57.1	2.5
H17	-0.275	0.888	-4.404	-0.305	0.930	-4.415	-1.6	-3.8	19.2	-0.2
H18	0.809	0.973	-2.896	0.739	0.972	-2.886	-46.5	-8.6	-1.5	1.6
H19	-2.263	0.497	-3.080	-2.294	0.527	-3.065	-100.9	-12.6	-45.2	1.0
H20	-1.997	1.317	-0.684	-2.023	1.246	-0.669	8.6	-6.8	0.8	0.1
H21	-0.452	-1.576	-1.899	-0.453	-1.627	-1.956	35.3	15.8	-39.8	0.7
H22	-1.715	-2.616	-1.369	-1.737	-2.659	-1.305	22.9	13.9	13.8	-0.1
H23	-0.613	-2.572	1.019	-0.674	-2.544	0.991	-6.7	2.9	11.9	0.1
H24	1.765	-2.536	0.933	1.740	-2.541	0.921	-6.3	2.4	-18.8	0.2
H25	-1.911	0.566	1.361	-1.870	0.582	1.386	41.6	18.1	-2.3	1.0
H26	-1.350	1.018	3.710	-1.333	1.041	3.740	-7.1	-1.9	-0.1	-0.1
H27	1.055	1.542	4.427	0.980	1.595	4.421	-16.0	-0.6	-3.0	0.6
H28	2.756	1.707	2.723	2.763	1.718	2.698	42.1	11.4	10.3	0.1
H29	2.188	1.289	0.301	2.211	1.295	0.314	41.5	0.9	-39.6	0.2

Sum of the work: 41.2 kcal/mol. Energy above the relaxed shape: 40.9 kcal/mol

CC(C)CC(=O)c1ccncc1:

atom	x (Å)	y (Å)	z (Å)	x0 (Å)	y0 (Å)	z0 (Å)	Fx (kcal/mol/Å)	Fy (kcal/mol/Å)	Fz (kcal/mol/Å)	work (kcal/mol)
C1	0.908	2.113	1.748	0.908	2.113	1.748	0.0	0.6	-0.2	0.0
C2	0.771	2.115	0.230	0.771	2.115	0.230	-0.6	0.2	0.7	0.0
C3	2.012	2.714	-0.419	2.012	2.714	-0.419	-0.4	0.0	-1.0	0.0
C4	0.540	0.705	-0.298	0.540	0.705	-0.298	0.1	-3.1	-1.0	0.0
C5	-0.812	0.126	0.048	-0.812	0.126	0.048	-11.2	1.8	5.8	0.0
O6	-1.696	0.798	0.536	-1.696	0.798	0.536	1.9	-1.8	-1.1	0.0
C7	-1.060	-1.326	-0.250	-1.060	-1.326	-0.250	102.9	13.7	-44.6	0.0
C8	-0.144	-2.131	-0.920	-0.144	-2.131	-0.920	21.9	6.4	-8.6	0.0
C9	-0.471	-3.463	-1.154	-0.471	-3.463	-1.154	-0.1	-4.0	-1.0	0.0
N10	-1.616	-4.024	-0.767	-1.616	-4.024	-0.767	5.5	-27.1	-10.4	0.0
C11	-2.489	-3.241	-0.122	-2.489	-3.241	-0.122	8.1	-110.8	-36.0	0.0
C12	-2.116	-2.021	0.050	-2.262	-1.901	0.154	-186.6	162.5	135.6	30.4
H13	1.056	3.126	2.121	1.056	3.126	2.121	0.0	-0.3	-0.1	0.0
H14	0.023	1.702	2.228	0.023	1.702	2.228	-0.2	-0.1	0.1	0.0
H15	1.774	1.519	2.048	1.774	1.519	2.048	0.1	-0.1	0.1	0.0
H16	-0.099	2.718	-0.038	-0.099	2.718	-0.038	0.1	0.0	0.1	0.0
H17	2.895	2.118	-0.183	2.895	2.118	-0.183	0.3	-0.2	0.1	0.0
H18	2.188	3.726	-0.056	2.188	3.726	-0.056	-0.1	0.0	0.0	0.0
H19	1.915	2.757	-1.505	1.915	2.757	-1.505	0.0	0.0	0.7	0.0
H20	0.622	0.687	-1.390	0.622	0.687	-1.390	0.2	-0.1	0.0	0.0
H21	1.320	0.031	0.070	1.320	0.031	0.070	-0.2	0.4	-0.2	0.0
H22	0.805	-1.747	-1.264	0.805	-1.747	-1.264	2.2	-2.0	-1.7	0.0
H23	0.222	-4.109	-1.677	0.222	-4.109	-1.677	-0.3	0.8	0.4	0.0
H24	-3.412	-3.715	0.185	-3.412	-3.715	0.185	0.5	8.2	2.1	0.0
H25	-2.994	-1.301	0.675	-2.994	-1.301	0.675	55.9	-45.0	-39.7	0.0

Sum of the work: 30.4 kcal/mol. Energy above the relaxed shape: 33.3 kcal/mol

C#C[C@@H]1C=CCC[C@H]1B(O)O:

atom	x (Å)	y (Å)	z (Å)	x0 (Å)	y0 (Å)	z0 (Å)	Fx (kcal/mol/Å)	Fy (kcal/mol/Å)	Fz (kcal/mol/Å)	work (kcal/mol)
C1	0.530	-2.486	-2.169	0.530	-2.486	-2.169	0.0	0.4	0.3	0.0
C2	0.082	-1.790	-1.290	0.082	-1.790	-1.290	-1.1	-1.6	-0.9	0.0
C3	-0.440	-0.915	-0.234	-0.440	-0.915	-0.234	2.6	-8.3	-5.6	0.0
C4	-1.744	-0.302	-0.694	-1.744	-0.302	-0.694	0.9	-0.3	-0.1	0.0
C5	-2.053	0.983	-0.528	-2.053	0.983	-0.528	-8.5	4.3	-5.9	0.0
C6	-1.159	1.962	0.170	-1.159	1.962	0.170	-18.2	-7.0	-11.4	0.0
C7	-0.159	1.176	0.948	-0.085	1.249	0.983	79.4	79.2	32.2	6.4
C8	0.605	0.153	0.170	0.605	0.153	0.170	-7.8	-18.3	-10.3	0.0
B9	1.878	-0.490	0.892	1.878	-0.490	0.892	-0.2	1.8	3.4	0.0
O10	2.395	0.017	2.048	2.395	0.017	2.048	-0.2	-1.0	-0.7	0.0
O11	2.529	-1.574	0.403	2.529	-1.574	0.403	-0.9	0.4	-1.1	0.0
H12	0.909	-3.104	-2.945	0.909	-3.104	-2.945	0.1	-0.1	-0.1	0.0
H13	-0.650	-1.552	0.634	-0.650	-1.552	0.634	0.3	0.5	-0.2	0.0
H14	-2.438	-0.969	-1.188	-2.438	-0.969	-1.188	0.1	0.1	0.1	0.0
H15	-3.000	1.346	-0.910	-3.000	1.346	-0.910	-0.6	-1.0	-0.8	0.0
H16	-1.757	2.608	0.815	-1.757	2.608	0.815	1.3	-1.2	1.2	0.0
H17	-0.691	2.619	-0.569	-0.691	2.619	-0.569	2.4	-1.9	2.1	0.0
H18	-0.544	0.808	1.873	-0.544	0.808	1.873	-14.4	-14.1	11.5	0.0
H19	0.645	1.986	1.327	0.645	1.986	1.327	-34.0	-34.4	-14.3	0.0
H20	0.959	0.606	-0.765	0.959	0.606	-0.765	-0.9	1.5	0.8	0.0
H21	1.904	0.767	2.378	1.904	0.767	2.378	-0.5	1.3	-0.4	0.0
H22	2.124	-1.920	-0.398	2.124	-1.920	-0.398	0.2	-0.1	0.1	0.0

Sum of the work: 6.4 kcal/mol. Energy above the relaxed shape: 6.9 kcal/mol

N#CC[C@@H]1CC[C@H]([C@H]2CO2)C1:

atom	x (Å)	y (Å)	z (Å)	x0 (Å)	y0 (Å)	z0 (Å)	Fx (kcal/mol/Å)	Fy (kcal/mol/Å)	Fz (kcal/mol/Å)	work (kcal/mol)
N1	-3.945	1.105	0.470	-4.080	1.171	0.370	57.4	65.1	-22.1	-0.6
C2	-3.015	1.832	0.256	-3.017	1.564	0.138	-99.9	-101.3	69.4	9.6
C3	-1.657	2.171	0.119	-1.656	2.024	-0.135	-55.7	-424.3	-139.7	48.9
C4	-0.543	1.221	0.543	-0.610	1.144	0.543	-171.3	-61.8	25.3	8.1
C5	0.762	1.475	0.448	0.823	1.571	0.235	122.7	49.5	-203.3	27.8
C6	1.679	0.329	0.637	1.673	0.357	0.633	35.1	33.0	-173.0	0.7
C7	0.763	-0.712	0.563	0.714	-0.867	0.581	-72.1	-193.9	-44.3	16.4
C8	1.328	-2.095	-0.353	1.285	-1.979	-0.255	54.4	124.8	51.2	8.6
C9	0.480	-2.852	-1.188	0.487	-2.807	-1.155	167.8	-52.4	-3.9	-0.7
O10	1.524	-1.847	-1.776	1.318	-1.757	-1.668	-45.1	-30.5	37.1	5.3
C11	-0.629	-0.199	0.106	-0.623	-0.310	0.082	-34.9	-98.9	-57.9	6.1
H12	-1.485	2.963	0.240	-1.568	3.057	0.201	100.7	460.3	78.0	15.9
H13	-1.728	2.030	-0.963	-1.501	2.015	-1.215	25.4	11.8	-17.6	5.0
H14	-0.724	1.116	1.563	-0.772	1.176	1.625	-12.2	-6.2	60.2	2.0
H15	0.875	1.768	-1.070	0.909	1.751	-0.840	-5.3	-14.4	74.8	8.6
H16	1.020	2.392	0.682	1.115	2.486	0.750	44.0	99.9	42.3	8.2
H17	2.611	0.218	-0.134	2.516	0.224	-0.043	-53.4	14.3	41.6	4.5
H18	1.983	0.508	1.499	2.077	0.481	1.637	83.9	15.1	178.5	16.1
H19	0.573	-1.319	1.456	0.582	-1.262	1.591	7.4	14.9	11.4	1.2
H20	2.322	-2.351	0.171	2.205	-2.409	0.127	-41.7	-11.5	-19.9	3.2
H21	-0.447	-2.549	-1.232	-0.577	-2.626	-1.242	-110.9	19.5	-18.2	6.5
H22	0.966	-3.859	-1.245	0.820	-3.809	-1.397	-40.4	13.2	-16.2	4.5
H23	-0.786	-0.493	-1.062	-0.638	-0.329	-1.013	13.8	38.6	50.4	5.4
H24	-1.473	-0.878	0.531	-1.482	-0.869	0.449	30.2	35.2	-4.2	0.2

Sum of the work: 211.5 kcal/mol. Energy above the relaxed shape: 212.2 kcal/mol